Calculated conformers (isolated molecules, atoms numbered as in the SMILES, hydrogens last, from a machine-learned potential, ±0.004 eV)

CC(=O)c1cccnc1C(=O)N=[N+]=[N-]:

conformer  shape                                                       ΔE (eV)
1          C1-C2-C4-C5 114°; N8-C9-C10-O11 166°; C9-C10-N12-N13 179°   0.000
2          C1-C2-C4-C5 18°; N8-C9-C10-O11 -101°; C9-C10-N12-N13 -180°  0.039
3          C1-C2-C4-C5 134°; N8-C9-C10-O11 -46°; C9-C10-N12-N13 179°   0.096

NC/C=C\OCC(N)=O:

conformer  shape                                                                                                                    ΔE (eV)
1          H10-N1-C2-C3 -179°; N1-C2-C3-C4 75°; C3-C4-O5-C6 -153°; C4-O5-C6-C7 86°; O5-C6-C7-N8 6°; hydrogen bond N8-H···N1 2.10 Å  0.000
2          H10-N1-C2-C3 -179°; N1-C2-C3-C4 -127°; C3-C4-O5-C6 174°; C4-O5-C6-C7 83°; O5-C6-C7-N8 7°                                 0.157
3          H10-N1-C2-C3 -66°; N1-C2-C3-C4 132°; C3-C4-O5-C6 -158°; C4-O5-C6-C7 -170°; O5-C6-C7-N8 4°                                0.158
4          H10-N1-C2-C3 63°; N1-C2-C3-C4 115°; C3-C4-O5-C6 172°; C4-O5-C6-C7 178°; O5-C6-C7-N8 -2°                                  0.165

COCC(OC)(OC)c1ccc(F)cc1:

conformer  shape                                                                                       ΔE (eV)
1          C1-O2-C3-C4 175°; O2-C3-C4-O5 175°; C3-C4-O5-C6 -176°; C3-C4-O7-C8 50°; C3-C4-C9-C10 100°   0.000
2          C1-O2-C3-C4 105°; O2-C3-C4-O5 174°; C3-C4-O5-C6 -177°; C3-C4-O7-C8 50°; C3-C4-C9-C10 -76°   0.025
3          C1-O2-C3-C4 -93°; O2-C3-C4-O5 -67°; C3-C4-O5-C6 60°; C3-C4-O7-C8 -179°; C3-C4-C9-C10 -76°   0.063
4          C1-O2-C3-C4 84°; O2-C3-C4-O5 -69°; C3-C4-O5-C6 -61°; C3-C4-O7-C8 180°; C3-C4-C9-C10 71°     0.065
5          C1-O2-C3-C4 -178°; O2-C3-C4-O5 -68°; C3-C4-O5-C6 63°; C3-C4-O7-C8 -178°; C3-C4-C9-C10 100°  0.092

C[C@@H]1CCCC[C@@H]1N(CC(F)(F)F)[C@@H]1CC[C@@H](O)OCS1:

conformer  shape                                                                                                                                   ΔE (eV)
1          C6-C7-N8-C9 -27°; C7-N8-C9-C10 -141°; N8-C9-C10-F11 178°; C7-N8-C14-C15 66°; C16-C17-O18-H43 43°; C1 on C2 axial; N8 on C7 equatorial   0.000
2          C6-C7-N8-C9 59°; C7-N8-C9-C10 -127°; N8-C9-C10-F11 -59°; C7-N8-C14-C15 85°; C16-C17-O18-H43 -175°; C1 on C2 axial; N8 on C7 equatorial  0.004
3          C6-C7-N8-C9 165°; C7-N8-C9-C10 114°; N8-C9-C10-F11 53°; C7-N8-C14-C15 -165°; C16-C17-O18-H43 179°; C1 on C2 axial; N8 on C7 equatorial  0.004
4          C6-C7-N8-C9 164°; C7-N8-C9-C10 114°; N8-C9-C10-F11 53°; C7-N8-C14-C15 -165°; C16-C17-O18-H43 60°; C1 on C2 axial; N8 on C7 equatorial   0.060
5          C6-C7-N8-C9 -162°; C7-N8-C9-C10 -73°; N8-C9-C10-F11 174°; C7-N8-C14-C15 36°; C16-C17-O18-H43 42°; C1 on C2 axial; N8 on C7 equatorial   0.144

C[C@@H]1CCCC[C@@H]1N(CC(F)(F)F)[C@@H]1CC[C@H](O)OCS1:

conformer  shape                                                                                                                                     ΔE (eV)
1          C6-C7-N8-C9 -30°; C7-N8-C9-C10 -141°; N8-C9-C10-F11 -61°; C7-N8-C14-C15 70°; C16-C17-O18-H43 176°; C1 on C2 axial; N8 on C7 equatorial    0.000
2          C6-C7-N8-C9 57°; C7-N8-C9-C10 -127°; N8-C9-C10-F11 -177°; C7-N8-C14-C15 87°; C16-C17-O18-H43 -35°; C1 on C2 axial; N8 on C7 equatorial    0.275
3          C6-C7-N8-C9 -62°; C7-N8-C9-C10 -124°; N8-C9-C10-F11 177°; C7-N8-C14-C15 -143°; C16-C17-O18-H43 179°; C1 on C2 axial; N8 on C7 equatorial  0.297
4          C6-C7-N8-C9 114°; C7-N8-C9-C10 -60°; N8-C9-C10-F11 -47°; C7-N8-C14-C15 -133°; C16-C17-O18-H43 -166°; C1 on C2 equatorial; N8 on C7 axial  0.326

C[C@@H]1CCCC[C@@H]1N(CC(F)(F)F)[C@H]1CC[C@@H](O)OCS1:

conformer  shape                                                                                                                                   ΔE (eV)
1          C6-C7-N8-C9 -2°; C7-N8-C9-C10 -115°; N8-C9-C10-F11 63°; C7-N8-C14-C15 157°; C16-C17-O18-H43 -177°; C1 on C2 equatorial; N8 on C7 axial  0.000
2          C6-C7-N8-C9 63°; C7-N8-C9-C10 122°; N8-C9-C10-F11 178°; C7-N8-C14-C15 -81°; C16-C17-O18-H43 -176°; C1 on C2 axial; N8 on C7 equatorial  0.164
3          C6-C7-N8-C9 -58°; C7-N8-C9-C10 122°; N8-C9-C10-F11 -63°; C7-N8-C14-C15 -63°; C16-C17-O18-H43 34°                                        0.235
4          C6-C7-N8-C9 57°; C7-N8-C9-C10 61°; N8-C9-C10-F11 -80°; C7-N8-C14-C15 -79°; C16-C17-O18-H43 -176°; C1 on C2 axial; N8 on C7 equatorial   0.301
5          C6-C7-N8-C9 165°; C7-N8-C9-C10 136°; N8-C9-C10-F11 179°; C7-N8-C14-C15 -85°; C16-C17-O18-H43 -176°                                      0.304